Computed enthalpies of isomers (gas phase, 298.15 K)

**C12H23NO3 (±0.3 kcal/mol)**

isomer: ΔH relative to the lowest isomer listed (kcal/mol)
CO[C@@H]1C[C@@H](C(C)(C)CC(C)=O)[C@H](NO)C1: 0.0
CO[C@H]1C[C@@H](C(C)(C)CC(C)=O)[C@H](NO)C1: 0.3
CO[C@@H]1C[C@H](NO)[C@H](C(C)(C)CC(C)=O)C1: 2.5
CO[C@@H]1C[C@@H](NO)[C@@H](C(C)(C)CC(C)=O)C1: 3.4

**C7H10O2 (±0.19 kcal/mol)**

C#CC/C(O)=C/COC: 0.0
C#CC/C(O)=C\COC: 5.3

**C11H13FN4OS (±0.3 kcal/mol)**

CC[N@@]1C[C@]1(Sc1cnc(C#N)cn1)[C@H](F)CO: 0.0
CC[N@@]1C[C@]1(Sc1cnc(C#N)cn1)[C@@H](F)CO: 2.7
CC[N@@]1C[C@@]1(Sc1cnc(C#N)cn1)[C@@H](F)CO: 3.5
CC[N@@]1C[C@@]1(Sc1cnc(C#N)cn1)[C@H](F)CO: 4.6

**C5H7Br (±0.3 kcal/mol)**

BrC1=CCCC1: 0.0
C=CC/C=C\Br: 18.1
Br/C=C\C1CC1: 22.7
C=C[C@@H]1C[C@H]1Br: 24.6
C#CC[C@@H](C)Br: 25.2
C#CCCCBr: 26.9
C#C[C@@H](Br)CC: 28.6
CCCC#CBr: 34.8

**C15H21NO (±0.7 kcal/mol)**

CC(=O)N[C@@H]1CCC[C@H](Cc2ccccc2)C1: 0.0
CC(=O)N[C@H]1CC[C@H](Cc2ccccc2)CC1: 0.0
CC(C)[C@@H]1CCN(Cc2ccccc2)C(=O)C1: 7.9
c1cncc(O[C@@H]2CC[C@H]3CCCC[C@@H]3C2)c1: 19.0
CN(CCc1ccccc1)C(=O)CC1CCC1: 33.6
C=C[C@@H](CCO)C[C@H](C=C)c1ccc(N)cc1: 49.6

**C12H16N2O2Si (±0.3 kcal/mol)**

C[Si](C)(C)/C=C/C=N/c1ccc([N+](=O)[O-])cc1: 0.0
C[Si](C)(C)/C=C/C=N\c1ccc([N+](=O)[O-])cc1: 2.0
C[Si](C)(C)/C=C\C=N\c1ccc([N+](=O)[O-])cc1: 2.1
C[Si](C)(C)/C=C\C=N/c1ccc([N+](=O)[O-])cc1: 4.6